Calculated bond strengths of CCc1cccc(C(=O)OCC(=O)OC)c1 (gas phase, 298.15 K, from a machine-learned potential, ±0.03 eV)

bond: radicals formed, bond dissociation enthalpy (eV)
- C-C: [CH3] (methyl radical) + [CH2]c1cccc(C(=O)OCC(=O)OC)c1, 3.383
- C-C: [CH2]C (ethyl radical) + COC(=O)COC(=O)c1c[c]ccc1, 4.453
- C-C: CCc1c[c]ccc1 + COC(=O)CO[C]=O, 4.731
- C-O: CCc1cccc([C]=O)c1 + COC(=O)C[O], 4.416
- C-O: CCc1cccc(C([O])=O)c1 + [CH2]C(=O)OC, 3.586
- C-C: [CH2]OC(=O)c1cccc(CC)c1 + CO[C]=O, 3.923
- C-O: CCc1cccc(C(=O)OC[C]=O)c1 + C[O] (methoxy radical), 4.349
- C-O: CCc1cccc(C(=O)OCC([O])=O)c1 + [CH3] (methyl radical), 3.879
- C-H: [CH2]Cc1cccc(C(=O)OCC(=O)OC)c1 + [H] (hydrogen atom), 4.417
- C-H: C[CH]c1cccc(C(=O)OCC(=O)OC)c1 + [H] (hydrogen atom), 3.804
- C-H: CCc1[c]ccc(C(=O)OCC(=O)OC)c1 + [H] (hydrogen atom), 4.884
- C-H: CCc1c[c]cc(C(=O)OCC(=O)OC)c1 + [H] (hydrogen atom), 4.892
- C-H: CCc1cc[c]c(C(=O)OCC(=O)OC)c1 + [H] (hydrogen atom), 4.943
- C-H: CCc1cccc(C(=O)O[CH]C(=O)OC)c1 + [H] (hydrogen atom), 3.993
- C-H: [CH2]OC(=O)COC(=O)c1cccc(CC)c1 + [H] (hydrogen atom), 4.331
- C-H: CCc1[c]c(C(=O)OCC(=O)OC)ccc1 + [H] (hydrogen atom), 4.926